Computed electron affinities of radicals (isolated molecules, 298.15 K, machine-learned potential, ±0.5 kcal/mol)

| radical | anion | electron affinity (kcal/mol) |
| --- | --- | --- |
| C[C]1CNC1=O | C[C-]1CNC1=O | 33.7 |
| CC1C[N]C1=O | CC1C[N-]C1=O | 62.3 |
| CC1[N]C(=O)C1CF | CC1[N-]C(=O)C1CF | 70.2 |
| CC1NC(=O)[C]1CF | CC1NC(=O)[C-]1CF | 50.4 |
| CC1[N]C(=O)C1F | CC1[N-]C(=O)C1F | 72.2 |
| CC1NC(=O)[C]1F | CC1NC(=O)[C-]1F | 40.4 |
| CC1[N]C(=O)C1[Si](C)(C)C | CC1[N-]C(=O)C1[Si](C)(C)C | 65.2 |
| CC1NC(=O)[C]1[Si](C)(C)C | CC1NC(=O)[C-]1[Si](C)(C)C | 47.4 |
| CC[C]1C(=O)NC1c1ccc(Cl)cc1 | CC[C-]1C(=O)NC1c1ccc(Cl)cc1 | 45.1 |
| CCC1C(=O)[N]C1c1ccc(Cl)cc1 | CCC1C(=O)[N-]C1c1ccc(Cl)cc1 | 72.8 |
| CCC1[CH]C(=O)N1 | CCC1[CH-]C(=O)N1 | 40.2 |
| CCC1CC(=O)[N]1 | CCC1CC(=O)[N-]1 | 64.0 |
| CCC1NC(=O)[C]1N(C)C | CCC1NC(=O)[C-]1N(C)C | 26.2 |
| CN(C)[C]1C(=O)NC1CF | CN(C)[C-]1C(=O)NC1CF | 31.8 |